Relaxed molecules: calculated positions (Å); atoms in the order of the SMILES, hydrogens last

## CC(=O)CN[C@H](CC#N)C(=O)O

atom x y z
C1 1.892 2.259 -0.223
C2 1.347 0.959 -0.731
O3 1.080 0.756 -1.896
C4 1.159 -0.148 0.298
N5 0.486 -1.328 -0.219
C6 -0.972 -1.327 -0.200
C7 -1.737 -0.124 -0.775
C8 -1.577 1.106 -0.003
N9 -1.407 2.079 0.598
C10 -1.473 -1.659 1.211
O11 -2.567 -1.364 1.601
O12 -0.599 -2.354 1.943
H13 1.111 2.751 0.359
H14 2.182 2.891 -1.057
H15 2.740 2.087 0.438
H16 2.160 -0.427 0.638
H17 0.637 0.244 1.172
H18 0.808 -1.490 -1.164
H19 -1.274 -2.184 -0.806
H20 -1.402 0.065 -1.793
H21 -2.797 -0.371 -0.785
H22 0.204 -2.419 1.394

Bonds of each atom but hydrogen, with their lengths:
C1: C2 1.498, H13 1.091, H14 1.086, H15 1.089
C2: C1 1.498, O3 1.212, C4 1.523
O3: C2 1.212
C4: C2 1.523, N5 1.453, H16 1.093, H17 1.091
N5: C4 1.453, C6 1.458, H18 1.011
C6: N5 1.458, C7 1.537, C10 1.534, H19 1.092
C7: C6 1.537, C8 1.461, H20 1.088, H21 1.088
C8: C7 1.461, N9 1.156
N9: C8 1.156
C10: C6 1.534, O11 1.198, O12 1.335
O11: C10 1.198
O12: C10 1.335, H22 0.975

Double bonds: C2=O3, C10=O11
Triple bond: C8#N9

C6 [C@H]: H19, C7, C10 anticlockwise seen from N5

## CC(=O)CC(=S)CCCO

atom x y z
C1 -3.266 -0.449 0.718
C2 -1.818 -0.162 0.435
O3 -1.442 0.925 0.055
C4 -0.861 -1.322 0.673
C5 0.579 -0.893 0.668
S6 1.394 -0.729 2.061
C7 1.165 -0.661 -0.699
C8 2.329 0.314 -0.786
C9 1.923 1.745 -0.460
O10 0.869 2.206 -1.288
H11 -3.400 -0.541 1.796
H12 -3.885 0.359 0.342
H13 -3.564 -1.398 0.272
H14 -1.122 -1.798 1.617
H15 -1.047 -2.048 -0.128
H16 0.366 -0.338 -1.369
H17 1.475 -1.648 -1.060
H18 3.128 0.006 -0.110
H19 2.719 0.285 -1.803
H20 2.771 2.406 -0.632
H21 1.647 1.829 0.593
H22 0.042 1.910 -0.894

Bonds of each atom but hydrogen, with their lengths:
C1: C2 1.503, H11 1.090, H12 1.085, H13 1.090
C2: C1 1.503, O3 1.211, C4 1.523
O3: C2 1.211
C4: C2 1.523, C5 1.503, H14 1.089, H15 1.097
C5: C4 1.503, S6 1.622, C7 1.505
S6: C5 1.622
C7: C5 1.505, C8 1.521, H16 1.092, H17 1.096
C8: C7 1.521, C9 1.523, H18 1.091, H19 1.090
C9: C8 1.523, O10 1.417, H20 1.089, H21 1.092
O10: C9 1.417, H22 0.963

Double bonds: C2=O3, C5=S6